Computed positions (Å), relaxed molecules. Atoms in the order of the SMILES, hydrogens last

atom x y z
O1 1.247 0.621 -1.516
B2 0.025 1.198 -1.397
O3 -0.464 1.930 -2.437
C4 -0.894 1.099 -0.126
C5 -0.915 0.118 0.787
C6 -0.002 -1.086 0.749
O7 1.373 -0.744 0.887
S8 -0.553 -2.226 2.046
H9 1.539 0.185 -0.702
H10 0.155 1.951 -3.171
H11 -1.617 1.896 0.014
H12 -1.619 0.156 1.611
H13 -0.059 -1.586 -0.215
H14 1.482 -0.307 1.738
H15 0.303 -3.205 1.732

SMILES: OB(O)/C=C\[C@@H](O)S

atom x y z
C1 1.051 -2.217 -2.098
C2 2.129 -1.241 -1.647
C3 1.551 0.054 -1.101
C4 0.853 -0.111 0.223
O5 0.938 -1.087 0.928
N6 0.133 1.049 0.621
C7 -1.038 0.847 1.072
C8 -1.853 1.957 1.592
C9 -2.763 1.700 2.714
O10 -3.263 1.812 1.389
H11 1.491 -3.130 -2.496
H12 0.405 -2.494 -1.266
H13 0.433 -1.777 -2.881
H14 2.783 -1.002 -2.486
H15 2.747 -1.704 -0.878
H16 2.327 0.804 -0.939
H17 0.846 0.507 -1.802
H18 -1.491 -0.146 1.105
H19 -1.459 2.953 1.439
H20 -2.809 0.705 3.138
H21 -3.011 2.519 3.374

SMILES: CCCC(=O)/N=C/[C@@H]1CO1

atom x y z
N1 0.843 -2.072 -3.839
C2 0.557 -1.401 -2.652
C3 1.310 -0.292 -2.262
C4 1.072 0.334 -1.047
C5 0.064 -0.127 -0.208
N6 -0.191 0.522 1.034
C7 -0.322 1.886 1.097
C8 -0.563 2.536 2.258
C9 -0.706 1.821 3.519
O10 -0.923 2.381 4.591
C11 -0.565 0.377 3.386
C12 -0.315 -0.204 2.190
C13 -0.697 -1.226 -0.591
C14 -0.445 -1.865 -1.796
H15 1.278 -1.506 -4.548
H16 0.081 -2.612 -4.211
H17 2.103 0.070 -2.904
H18 1.683 1.173 -0.743
H19 -0.238 2.397 0.150
H20 -0.668 3.611 2.261
H21 -0.643 -0.232 4.274
H22 -0.178 -1.269 2.077
H23 -1.497 -1.575 0.047
H24 -1.038 -2.722 -2.083

SMILES: Nc1ccc(-n2ccc(=O)cc2)cc1

atom x y z
C1 -0.490 -0.801 3.518
C2 -0.898 0.231 2.464
C3 -2.350 0.658 2.693
C4 0.020 1.453 2.559
C5 -0.772 -0.365 1.125
C6 -0.670 -0.859 0.028
C7 -0.538 -1.435 -1.309
C8 0.438 -0.705 -2.208
C9 1.049 -1.395 -3.255
C10 1.914 -0.743 -4.125
C11 2.181 0.611 -3.958
C12 1.580 1.304 -2.913
C13 0.716 0.649 -2.042
H14 -1.129 -1.682 3.463
H15 -0.583 -0.366 4.515
H16 0.542 -1.115 3.371
H17 -2.660 1.390 1.948
H18 -3.017 -0.200 2.629
H19 -2.452 1.105 3.684
H20 -0.254 2.201 1.817
H21 1.059 1.170 2.394
H22 -0.065 1.902 3.551
H23 -0.233 -2.479 -1.224
H24 -1.521 -1.442 -1.787
H25 0.848 -2.451 -3.386
H26 2.384 -1.294 -4.928
H27 2.855 1.121 -4.632
H28 1.787 2.355 -2.772
H29 0.260 1.184 -1.220

SMILES: CC(C)(C)C#CCc1ccccc1

atom x y z
C1 -2.319 -0.332 2.549
O2 -1.511 0.214 1.492
P3 -0.136 -0.465 1.172
O4 0.818 -0.645 2.261
O5 -0.598 -1.800 0.463
C6 0.399 -2.800 0.199
C7 0.521 0.586 -0.100
C8 1.727 1.227 -0.150
C9 1.764 1.912 -1.393
C10 0.578 1.635 -2.010
C11 0.007 2.035 -3.293
O12 0.585 2.758 -4.074
O13 -0.190 0.824 -1.233
H14 -2.753 -1.276 2.229
H15 -1.718 -0.474 3.442
H16 -3.102 0.393 2.736
H17 1.090 -2.445 -0.564
H18 0.943 -3.033 1.110
H19 -0.131 -3.673 -0.164
H20 2.474 1.197 0.624
H21 2.547 2.529 -1.794
H22 -0.995 1.630 -3.501

SMILES: COP(=O)(OC)c1ccc(C=O)o1

atom x y z
C1 -1.810 -1.827 0.454
C2 -0.639 -0.964 0.349
C3 0.327 -0.249 0.263
C4 1.489 0.626 0.152
O5 1.488 1.367 -1.077
N6 0.819 2.605 -0.859
O7 0.749 3.219 -1.853
H8 -2.105 -1.946 1.495
H9 -2.649 -1.397 -0.090
H10 -1.603 -2.812 0.040
H11 1.524 1.327 0.985
H12 2.411 0.049 0.141

SMILES: CC#CCON=O